Computed bond lengths and angles of CC(=O)C[C@H]1C[C@@H]1/C=C\c1ccccc1 (gas phase, atoms numbered as in the SMILES, hydrogens last)

| bond | length (Å) |
| --- | --- |
| C1-C2 | 1.508 |
| C2=O3 | 1.212 |
| C2-C4 | 1.514 |
| C4-C5 | 1.510 |
| C5-C6 | 1.495 |
| C6-C7 | 1.511 |
| C7-C8 | 1.472 |
| C8=C9 | 1.342 |
| C9-C10 | 1.471 |
| C10:C11 | 1.398 |
| C11:C12 | 1.390 |
| C12:C13 | 1.390 |
| C13:C14 | 1.391 |
| C14:C15 | 1.388 |
| C7-C5 | 1.515 |
| C15:C10 | 1.399 |

| angle | value (degrees) |
| --- | --- |
| C1-C2-O3 | 121.5 |
| C1-C2-C4 | 117.1 |
| O3-C2-C4 | 121.4 |
| C2-C4-C5 | 111.5 |
| C4-C5-C6 | 120.2 |
| C4-C5-C7 | 118.2 |
| C6-C5-C7 | 60.2 |
| C5-C6-C7 | 60.5 |
| C6-C7-C8 | 118.9 |
| C6-C7-C5 | 59.2 |
| C8-C7-C5 | 119.1 |
| C7-C8-C9 | 127.5 |
| C8-C9-C10 | 127.7 |
| C9-C10-C11 | 122.9 |